Conformers, calculated (gas phase, atoms numbered as in the SMILES, hydrogens last, machine-learned potential, ±0.4 kJ/mol)

**CN[C@@H]1CNC[C@@](OC)(C(C)(C)C)[C@@H]1CCO**

conformer: shape | relative energy (kJ/mol)
- 1: C1-N2-C3-C4 -61°; C6-C7-O8-C9 44°; C6-C7-C10-C11 82°; C7-C14-C15-C16 -63°; C14-C15-C16-O17 -79°; N2 on C3 axial; O8 on C7 axial; C10 on C7 equatorial; C15 on C14 equatorial; hydrogen bond N2-H···O8 2.18 Å; hydrogen bond O17-H···N2 1.80 Å | 0.0
- 2: C1-N2-C3-C4 -58°; C6-C7-O8-C9 42°; C6-C7-C10-C11 -151°; C7-C14-C15-C16 -177°; C14-C15-C16-O17 -57°; N2 on C3 axial; O8 on C7 axial; C10 on C7 equatorial; C15 on C14 equatorial; hydrogen bond N2-H···O8 2.17 Å | 4.6
- 3: C1-N2-C3-C4 -60°; C6-C7-O8-C9 42°; C6-C7-C10-C11 82°; C7-C14-C15-C16 -59°; C14-C15-C16-O17 174°; N2 on C3 axial; O8 on C7 axial; C10 on C7 equatorial; C15 on C14 equatorial; hydrogen bond N2-H···O8 2.21 Å | 19.7
- 4: C1-N2-C3-C4 -142°; C6-C7-O8-C9 41°; C6-C7-C10-C11 87°; C7-C14-C15-C16 169°; C14-C15-C16-O17 -173°; N2 on C3 axial; O8 on C7 axial; C10 on C7 equatorial; C15 on C14 equatorial; hydrogen bond N2-H···O8 2.11 Å | 24.4
- 5: C1-N2-C3-C4 59°; C6-C7-O8-C9 38°; C6-C7-C10-C11 -31°; C7-C14-C15-C16 175°; C14-C15-C16-O17 86°; N2 on C3 axial; O8 on C7 axial; C10 on C7 equatorial; C15 on C14 equatorial; hydrogen bond O17-H···N2 1.83 Å | 25.3

**CN[C@@H]1CNC[C@@](OC)(C(C)(C)C)[C@H]1CCO**

- 1: C1-N2-C3-C4 -68°; C6-C7-O8-C9 -47°; C6-C7-C10-C11 82°; C7-C14-C15-C16 -149°; C14-C15-C16-O17 -86°; N2 on C3 equatorial; O8 on C7 equatorial; C10 on C7 axial; C15 on C14 equatorial; hydrogen bond O17-H···N2 1.82 Å | 0.0
- 2: C1-N2-C3-C4 53°; C6-C7-O8-C9 -46°; C6-C7-C10-C11 82°; C7-C14-C15-C16 -150°; C14-C15-C16-O17 -86°; N2 on C3 equatorial; O8 on C7 equatorial; C10 on C7 axial; C15 on C14 equatorial; hydrogen bond O17-H···N2 1.82 Å | 7.5
- 3: C1-N2-C3-C4 -55°; C6-C7-O8-C9 24°; C6-C7-C10-C11 44°; C7-C14-C15-C16 -180°; C14-C15-C16-O17 -93°; N2 on C3 axial; O8 on C7 axial; C10 on C7 equatorial; C15 on C14 axial; hydrogen bond N2-H···O8 2.09 Å | 17.0
- 4: C1-N2-C3-C4 -66°; C6-C7-O8-C9 -40°; C6-C7-C10-C11 -40°; C7-C14-C15-C16 -129°; C14-C15-C16-O17 64°; N2 on C3 equatorial; O8 on C7 equatorial; C10 on C7 axial; C15 on C14 equatorial | 17.1
- 5: C1-N2-C3-C4 -65°; C6-C7-O8-C9 -46°; C6-C7-C10-C11 77°; C7-C14-C15-C16 -136°; C14-C15-C16-O17 67°; N2 on C3 equatorial; O8 on C7 equatorial; C10 on C7 axial; C15 on C14 equatorial | 19.5

**CN[C@@H]1CNC[C@](OC)(C(C)(C)C)[C@H]1CCO**

- 1: C1-N2-C3-C4 -78°; C6-C7-O8-C9 62°; C6-C7-C10-C11 -72°; C7-C14-C15-C16 -127°; C14-C15-C16-O17 -73°; hydrogen bond O17-H···N2 1.85 Å | 0.0
- 2: C1-N2-C3-C4 -61°; C6-C7-O8-C9 65°; C6-C7-C10-C11 -74°; C7-C14-C15-C16 -119°; C14-C15-C16-O17 -68°; N2 on C3 equatorial; O8 on C7 axial; C10 on C7 equatorial; C15 on C14 equatorial; hydrogen bond N2-H···O17 2.22 Å | 10.6
- 3: C1-N2-C3-C4 73°; C6-C7-O8-C9 -39°; C6-C7-C10-C11 34°; C7-C14-C15-C16 70°; C14-C15-C16-O17 79°; N2 on C3 equatorial; O8 on C7 axial; C10 on C7 equatorial; C15 on C14 equatorial; hydrogen bond N2-H···O17 2.15 Å | 17.7
- 4: C1-N2-C3-C4 -53°; C6-C7-O8-C9 -40°; C6-C7-C10-C11 29°; C7-C14-C15-C16 -160°; C14-C15-C16-O17 26°; N2 on C3 equatorial; O8 on C7 axial; C10 on C7 equatorial; C15 on C14 equatorial; hydrogen bond O17-H···N2 2.10 Å | 19.9
- 5: C1-N2-C3-C4 65°; C6-C7-O8-C9 53°; C6-C7-C10-C11 -71°; C7-C14-C15-C16 -129°; C14-C15-C16-O17 180° | 26.2

**CN([C@@H](Cl)/C=N/O)[C@H]1N[C@@H](C(=O)O)[C@H](CN)S1**

- 1: C1-N2-C3-Cl4 66°; N2-C3-C5-N6 38°; C5-N6-O7-H23 165°; C1-N2-C8-N9 118°; N9-C10-C11-O12 16°; hydrogen bond O7-H···O12 2.21 Å; hydrogen bond N9-H···N6 2.01 Å; hydrogen bond O13-H···N16 1.80 Å | 0.0
- 2: C1-N2-C3-Cl4 -55°; N2-C3-C5-N6 122°; C5-N6-O7-H23 -179°; C1-N2-C8-N9 89°; N9-C10-C11-O12 -164°; hydrogen bond O13-H···N9 1.99 Å | 12.9
- 3: C1-N2-C3-Cl4 72°; N2-C3-C5-N6 -127°; C5-N6-O7-H23 179°; C1-N2-C8-N9 -46°; N9-C10-C11-O12 -155°; hydrogen bond O13-H···N9 1.98 Å; hydrogen bond N16-H···O12 2.21 Å | 14.4
- 4: C1-N2-C3-Cl4 71°; N2-C3-C5-N6 -128°; C5-N6-O7-H23 179°; C1-N2-C8-N9 -48°; N9-C10-C11-O12 -161°; hydrogen bond O13-H···N9 1.98 Å | 15.2
- 5: C1-N2-C3-Cl4 156°; N2-C3-C5-N6 112°; C5-N6-O7-H23 -179°; C1-N2-C8-N9 -74°; N9-C10-C11-O12 27° | 20.7